## Calculated conformers of N#Cc1nsc(CO)c1Cc1ccccc1C=O (isolated molecules, atoms numbered as in the SMILES, hydrogens last, from a machine-learned potential, ±0.1 kcal/mol)

conformer: shape | ΔE (kcal/mol)
1: S5-C6-C7-O8 61°; C6-C7-O8-H21 70°; C6-C9-C10-C11 127°; C9-C10-C11-C12 111°; C15-C16-C17-O18 172°; hydrogen bond O8-H···O18 1.99 Å | 0.00
2: S5-C6-C7-O8 -136°; C6-C7-O8-H21 34°; C6-C9-C10-C11 -144°; C9-C10-C11-C12 -118°; C15-C16-C17-O18 -171°; hydrogen bond O8-H···O18 1.92 Å | 2.02
3: S5-C6-C7-O8 -171°; C6-C7-O8-H21 -76°; C6-C9-C10-C11 124°; C9-C10-C11-C12 113°; C15-C16-C17-O18 166°; hydrogen bond O8-H···O18 1.93 Å | 2.55
4: S5-C6-C7-O8 -115°; C6-C7-O8-H21 62°; C6-C9-C10-C11 136°; C9-C10-C11-C12 113°; C15-C16-C17-O18 173° | 3.07
5: S5-C6-C7-O8 102°; C6-C7-O8-H21 -55°; C6-C9-C10-C11 84°; C9-C10-C11-C12 75°; C15-C16-C17-O18 169° | 3.35